**Effects of one substituent (computed, gas phase, 298.15 K, ±2 kJ/mol)**

Bond dissociation enthalpy:

| substituent | molecule | product | bond dissociation enthalpy (kJ/mol) |
| --- | --- | --- | --- |
| ethyl | CCc1ccncc1C=O | CCc1ccn[c]c1C=O + [H] | 448 |
| carboxy | O=Cc1cnccc1C(=O)O | O=Cc1[c]nccc1C(=O)O + [H] | 449 |
| hydroxymethyl | O=Cc1cnccc1CO | O=Cc1[c]nccc1CO + [H] | 449 |
| methylsulfonyl | CS(=O)(=O)c1ccncc1C=O | CS(=O)(=O)c1ccn[c]c1C=O + [H] | 451 |
| cyano | N#Cc1ccncc1C=O | N#Cc1ccn[c]c1C=O + [H] | 458 |

| substituent | molecule | product | bond dissociation enthalpy (kJ/mol) |
| --- | --- | --- | --- |
| amino | CC(C)(C)CCCN | CC(C)(C)[CH]CCN + [H] | 414 |
| methoxymethyl | COCCCCC(C)(C)C | COCCC[CH]C(C)(C)C + [H] | 415 |
| hydroxymethyl | CC(C)(C)CCCCO | CC(C)(C)[CH]CCCO + [H] | 415 |
| acetyl | CC(=O)CCCC(C)(C)C | CC(=O)CC[CH]C(C)(C)C + [H] | 415 |
| carboxy | CC(C)(C)CCCC(=O)O | CC(C)(C)[CH]CCC(=O)O + [H] | 415 |

Deprotonation enthalpy:

| substituent | molecule | product | deprotonation enthalpy (kJ/mol) |
| --- | --- | --- | --- |
| methylthio | CSCNC(=O)CS | CSC[N-]C(=O)CS | 1449 |
| phenyl | O=C(CS)NCc1ccccc1 | O=C(CS)[N-]Cc1ccccc1 | 1457 |
| amino | NCNC(=O)CS | NC[N-]C(=O)CS | 1460 |
| vinyl | C=CCNC(=O)CS | C=CC[N-]C(=O)CS | 1466 |
| methyl | CCNC(=O)CS | CC[N-]C(=O)CS | 1474 |